## Bond dissociation enthalpy by substituent (calculated, isolated molecules, 298.15 K, from a machine-learned potential, ±0.6 kcal/mol)

substituent	molecule	product	bond dissociation enthalpy (kcal/mol)
dimethylamino	CN(C)c1cnc([N+](=O)[O-])nc1	CN(C)c1[c]nc([N+](=O)[O-])nc1 + [H]	105.5
carbamoyl	NC(=O)c1cnc([N+](=O)[O-])nc1	NC(=O)c1[c]nc([N+](=O)[O-])nc1 + [H]	106.4
tert-butyl	CC(C)(C)c1cnc([N+](=O)[O-])nc1	CC(C)(C)c1[c]nc([N+](=O)[O-])nc1 + [H]	106.5
methoxy	COc1cnc([N+](=O)[O-])nc1	COc1[c]nc([N+](=O)[O-])nc1 + [H]	106.6
acetamido	CC(=O)Nc1cnc([N+](=O)[O-])nc1	CC(=O)Nc1[c]nc([N+](=O)[O-])nc1 + [H]	106.7
cyclopropyl	O=[N+]([O-])c1ncc(C2CC2)cn1	O=[N+]([O-])c1n[c]c(C2CC2)cn1 + [H]	106.8
hydroxy	O=[N+]([O-])c1ncc(O)cn1	O=[N+]([O-])c1n[c]c(O)cn1 + [H]	107.1
amino	Nc1cnc([N+](=O)[O-])nc1	Nc1[c]nc([N+](=O)[O-])nc1 + [H]	107.3
acetyl	CC(=O)c1cnc([N+](=O)[O-])nc1	CC(=O)c1[c]nc([N+](=O)[O-])nc1 + [H]	107.3
methylthio	CSc1cnc([N+](=O)[O-])nc1	CSc1[c]nc([N+](=O)[O-])nc1 + [H]	107.5
ethyl	CCc1cnc([N+](=O)[O-])nc1	CCc1[c]nc([N+](=O)[O-])nc1 + [H]	107.6
hydroxymethyl	O=[N+]([O-])c1ncc(CO)cn1	O=[N+]([O-])c1n[c]c(CO)cn1 + [H]	107.7
methyl	Cc1cnc([N+](=O)[O-])nc1	Cc1[c]nc([N+](=O)[O-])nc1 + [H]	107.7
phenyl	O=[N+]([O-])c1ncc(-c2ccccc2)cn1	O=[N+]([O-])c1n[c]c(-c2ccccc2)cn1 + [H]	107.7
aminomethyl	NCc1cnc([N+](=O)[O-])nc1	NCc1[c]nc([N+](=O)[O-])nc1 + [H]	108.1
isopropyl	CC(C)c1cnc([N+](=O)[O-])nc1	CC(C)c1[c]nc([N+](=O)[O-])nc1 + [H]	108.1
H	O=[N+]([O-])c1ncccn1	O=[N+]([O-])c1n[c]ccn1 + [H]	108.2
formyl	O=Cc1cnc([N+](=O)[O-])nc1	O=Cc1[c]nc([N+](=O)[O-])nc1 + [H]	108.3
mercapto	O=[N+]([O-])c1ncc(S)cn1	O=[N+]([O-])c1n[c]c(S)cn1 + [H]	108.4
benzyl	O=[N+]([O-])c1ncc(Cc2ccccc2)cn1	O=[N+]([O-])c1n[c]c(Cc2ccccc2)cn1 + [H]	108.5
vinyl	C=Cc1cnc([N+](=O)[O-])nc1	C=Cc1[c]nc([N+](=O)[O-])nc1 + [H]	108.5
trifluoromethyl	O=[N+]([O-])c1ncc(C(F)(F)F)cn1	O=[N+]([O-])c1n[c]c(C(F)(F)F)cn1 + [H]	109.0
acetoxy	CC(=O)Oc1cnc([N+](=O)[O-])nc1	CC(=O)Oc1[c]nc([N+](=O)[O-])nc1 + [H]	109.3
ethynyl	C#Cc1cnc([N+](=O)[O-])nc1	C#Cc1[c]nc([N+](=O)[O-])nc1 + [H]	109.3
fluoro	O=[N+]([O-])c1ncc(F)cn1	O=[N+]([O-])c1n[c]c(F)cn1 + [H]	109.3
carboxy	O=C(O)c1cnc([N+](=O)[O-])nc1	O=C(O)c1[c]nc([N+](=O)[O-])nc1 + [H]	109.5
bromo	O=[N+]([O-])c1ncc(Br)cn1	O=[N+]([O-])c1n[c]c(Br)cn1 + [H]	109.5
chloro	O=[N+]([O-])c1ncc(Cl)cn1	O=[N+]([O-])c1n[c]c(Cl)cn1 + [H]	109.6
cyano	N#Cc1cnc([N+](=O)[O-])nc1	N#Cc1[c]nc([N+](=O)[O-])nc1 + [H]	109.8
methoxycarbonyl	COC(=O)c1cnc([N+](=O)[O-])nc1	COC(=O)c1[c]nc([N+](=O)[O-])nc1 + [H]	109.9
methylsulfonyl	CS(=O)(=O)c1cnc([N+](=O)[O-])nc1	CS(=O)(=O)c1[c]nc([N+](=O)[O-])nc1 + [H]	110.0
nitro	O=[N+]([O-])c1cnc([N+](=O)[O-])nc1	O=[N+]([O-])c1[c]nc([N+](=O)[O-])nc1 + [H]	110.8

substituent	molecule	product	bond dissociation enthalpy (kcal/mol)
tert-butyl	CC(C)(C)CNC(=O)c1cccc(C(C)(C)C)c1	CC(C)(C)CNC(=O)c1[c]c(C(C)(C)C)ccc1 + [H]	109.1
isopropyl	CC(C)c1cccc(C(=O)NCC(C)(C)C)c1	CC(C)c1[c]c(C(=O)NCC(C)(C)C)ccc1 + [H]	109.9
acetamido	CC(=O)Nc1cccc(C(=O)NCC(C)(C)C)c1	CC(=O)Nc1[c]c(C(=O)NCC(C)(C)C)ccc1 + [H]	109.9
cyclopropyl	CC(C)(C)CNC(=O)c1cccc(C2CC2)c1	CC(C)(C)CNC(=O)c1[c]c(C2CC2)ccc1 + [H]	110.0
dimethylamino	CN(C)c1cccc(C(=O)NCC(C)(C)C)c1	CN(C)c1[c]c(C(=O)NCC(C)(C)C)ccc1 + [H]	110.1
vinyl	C=Cc1cccc(C(=O)NCC(C)(C)C)c1	C=Cc1[c]c(C(=O)NCC(C)(C)C)ccc1 + [H]	110.1
carbamoyl	CC(C)(C)CNC(=O)c1cccc(C(N)=O)c1	CC(C)(C)CNC(=O)c1[c]c(C(N)=O)ccc1 + [H]	110.1
ethyl	CCc1cccc(C(=O)NCC(C)(C)C)c1	CCc1[c]c(C(=O)NCC(C)(C)C)ccc1 + [H]	110.4
methyl	Cc1cccc(C(=O)NCC(C)(C)C)c1	Cc1[c]c(C(=O)NCC(C)(C)C)ccc1 + [H]	110.4
H	CC(C)(C)CNC(=O)c1ccccc1	CC(C)(C)CNC(=O)c1[c]cccc1 + [H]	110.5
acetoxy	CC(=O)Oc1cccc(C(=O)NCC(C)(C)C)c1	CC(=O)Oc1[c]c(C(=O)NCC(C)(C)C)ccc1 + [H]	110.5
methylthio	CSc1cccc(C(=O)NCC(C)(C)C)c1	CSc1[c]c(C(=O)NCC(C)(C)C)ccc1 + [H]	110.7
aminomethyl	CC(C)(C)CNC(=O)c1cccc(CN)c1	CC(C)(C)CNC(=O)c1[c]c(CN)ccc1 + [H]	110.8
hydroxymethyl	CC(C)(C)CNC(=O)c1cccc(CO)c1	CC(C)(C)CNC(=O)c1[c]c(CO)ccc1 + [H]	111.2
mercapto	CC(C)(C)CNC(=O)c1cccc(S)c1	CC(C)(C)CNC(=O)c1[c]c(S)ccc1 + [H]	111.5
methoxy	COc1cccc(C(=O)NCC(C)(C)C)c1	COc1[c]c(C(=O)NCC(C)(C)C)ccc1 + [H]	111.6
methoxycarbonyl	COC(=O)c1cccc(C(=O)NCC(C)(C)C)c1	COC(=O)c1[c]c(C(=O)NCC(C)(C)C)ccc1 + [H]	111.6
carboxy	CC(C)(C)CNC(=O)c1cccc(C(=O)O)c1	CC(C)(C)CNC(=O)c1[c]c(C(=O)O)ccc1 + [H]	111.7
ethynyl	C#Cc1cccc(C(=O)NCC(C)(C)C)c1	C#Cc1[c]c(C(=O)NCC(C)(C)C)ccc1 + [H]	111.7
formyl	CC(C)(C)CNC(=O)c1cccc(C=O)c1	CC(C)(C)CNC(=O)c1[c]c(C=O)ccc1 + [H]	111.8
bromo	CC(C)(C)CNC(=O)c1cccc(Br)c1	CC(C)(C)CNC(=O)c1[c]c(Br)ccc1 + [H]	111.8
acetyl	CC(=O)c1cccc(C(=O)NCC(C)(C)C)c1	CC(=O)c1[c]c(C(=O)NCC(C)(C)C)ccc1 + [H]	111.8
trifluoromethyl	CC(C)(C)CNC(=O)c1cccc(C(F)(F)F)c1	CC(C)(C)CNC(=O)c1[c]c(C(F)(F)F)ccc1 + [H]	111.9
amino	CC(C)(C)CNC(=O)c1cccc(N)c1	CC(C)(C)CNC(=O)c1[c]c(N)ccc1 + [H]	112.0
chloro	CC(C)(C)CNC(=O)c1cccc(Cl)c1	CC(C)(C)CNC(=O)c1[c]c(Cl)ccc1 + [H]	112.3
cyano	CC(C)(C)CNC(=O)c1cccc(C#N)c1	CC(C)(C)CNC(=O)c1[c]c(C#N)ccc1 + [H]	112.3
hydroxy	CC(C)(C)CNC(=O)c1cccc(O)c1	CC(C)(C)CNC(=O)c1[c]c(O)ccc1 + [H]	112.5
methylsulfonyl	CC(C)(C)CNC(=O)c1cccc(S(C)(=O)=O)c1	CC(C)(C)CNC(=O)c1[c]c(S(C)(=O)=O)ccc1 + [H]	112.5
nitro	CC(C)(C)CNC(=O)c1cccc([N+](=O)[O-])c1	CC(C)(C)CNC(=O)c1[c]c([N+](=O)[O-])ccc1 + [H]	113.3
fluoro	CC(C)(C)CNC(=O)c1cccc(F)c1	CC(C)(C)CNC(=O)c1[c]c(F)ccc1 + [H]	113.3

substituent	molecule	product	bond dissociation enthalpy (kcal/mol)
vinyl	C=CN1CCC(S)C1	C=CN1[CH]C(S)CC1 + [H]	87.2
methylthio	CSN1CCC(S)C1	CSN1[CH]C(S)CC1 + [H]	87.4
phenyl	SC1CCN(c2ccccc2)C1	SC1[CH]N(c2ccccc2)CC1 + [H]	87.7
hydroxymethyl	OCN1CCC(S)C1	OCN1[CH]C(S)CC1 + [H]	87.9
H	SC1CCNC1	SC1[CH]NCC1 + [H]	88.7
dimethylamino	CN(C)N1CCC(S)C1	CN(C)N1[CH]C(S)CC1 + [H]	88.8
tert-butyl	CC(C)(C)N1CCC(S)C1	CC(C)(C)N1[CH]C(S)CC1 + [H]	89.1
ethynyl	C#CN1CCC(S)C1	C#CN1[CH]C(S)CC1 + [H]	89.6
amino	NN1CCC(S)C1	NN1[CH]C(S)CC1 + [H]	89.6
isopropyl	CC(C)N1CCC(S)C1	CC(C)N1[CH]C(S)CC1 + [H]	89.6
ethyl	CCN1CCC(S)C1	CCN1[CH]C(S)CC1 + [H]	89.7
carbamoyl	NC(=O)N1CCC(S)C1	NC(=O)N1[CH]C(S)CC1 + [H]	89.9
formyl	O=CN1CCC(S)C1	O=CN1[CH]C(S)CC1 + [H]	90.0
benzyl	SC1CCN(Cc2ccccc2)C1	SC1[CH]N(Cc2ccccc2)CC1 + [H]	90.2
acetamido	CC(=O)NN1CCC(S)C1	CC(=O)NN1[CH]C(S)CC1 + [H]	90.2
acetyl	CC(=O)N1CCC(S)C1	CC(=O)N1[CH]C(S)CC1 + [H]	90.3
methyl	CN1CCC(S)C1	CN1[CH]C(S)CC1 + [H]	90.3
cyclopropyl	SC1CCN(C2CC2)C1	SC1[CH]N(C2CC2)CC1 + [H]	90.3
aminomethyl	NCN1CCC(S)C1	NCN1[CH]C(S)CC1 + [H]	90.5
acetoxy	CC(=O)ON1CCC(S)C1	CC(=O)ON1[CH]C(S)CC1 + [H]	90.7
carboxy	O=C(O)N1CCC(S)C1	O=C(O)N1[CH]C(S)CC1 + [H]	90.8
methylsulfonyl	CS(=O)(=O)N1CCC(S)C1	CS(=O)(=O)N1[CH]C(S)CC1 + [H]	90.9
nitro	O=[N+]([O-])N1CCC(S)C1	O=[N+]([O-])N1[CH]C(S)CC1 + [H]	91.1
mercapto	SC1CCN(S)C1	SC1[CH]N(S)CC1 + [H]	91.2
cyano	N#CN1CCC(S)C1	N#CN1[CH]C(S)CC1 + [H]	91.3
methoxycarbonyl	COC(=O)N1CCC(S)C1	COC(=O)N1[CH]C(S)CC1 + [H]	91.8
trifluoromethyl	FC(F)(F)N1CCC(S)C1	FC(F)(F)N1[CH]C(S)CC1 + [H]	92.3
hydroxy	ON1CCC(S)C1	ON1[CH]C(S)CC1 + [H]	92.6
methoxy	CON1CCC(S)C1	CON1[CH]C(S)CC1 + [H]	93.3